# Bond dissociation enthalpy by substituent, computed (gas phase, 298.15 K, machine-learned potential, ±0.02 eV)

| substituent | molecule | product | bond dissociation enthalpy (eV) |
| --- | --- | --- | --- |
| vinyl | C=CCC(C)CBr | C=C[CH]C(C)CBr + [H] | 3.729 |
| amino | CC(CN)CBr | CC([CH]N)CBr + [H] | 4.025 |
| cyclopropyl | CC(CBr)CC1CC1 | CC([CH]C1CC1)CBr + [H] | 4.212 |
| chloro | CC(CCl)CBr | CC([CH]Cl)CBr + [H] | 4.257 |
| methylsulfonyl | CC(CBr)CS(C)(=O)=O | CC([CH]S(C)(=O)=O)CBr + [H] | 4.339 |

| substituent | molecule | product | bond dissociation enthalpy (eV) |
| --- | --- | --- | --- |
| hydroxymethyl | COCC(CO)CO | [CH2]C(CO)COC + [OH] | 4.121 |
| methyl | COCC(C)CO | [CH2]C(C)COC + [OH] | 4.166 |
| vinyl | C=CC(CO)COC | [CH2]C(C=C)COC + [OH] | 4.166 |
| H | COCCCO | [CH2]CCOC + [OH] | 4.168 |
| 2-furyl | COCC(CO)c1ccco1 | [CH2]C(COC)c1ccco1 + [OH] | 4.186 |

| substituent | molecule | product | bond dissociation enthalpy (eV) |
| --- | --- | --- | --- |
| hydroxy | CC(CCO)Cc1ccccc1 | [CH3] + OCC[CH]Cc1ccccc1 | 3.799 |
| acetoxy | CC(=O)OCCC(C)Cc1ccccc1 | CC(=O)OCC[CH]Cc1ccccc1 + [CH3] | 3.823 |
| formyl | CC(CCC=O)Cc1ccccc1 | [CH3] + O=CCC[CH]Cc1ccccc1 | 3.832 |
| cyclopropyl | CC(CCC1CC1)Cc1ccccc1 | [CH3] + [CH](CCC1CC1)Cc1ccccc1 | 3.843 |
| cyano | CC(CCC#N)Cc1ccccc1 | [CH3] + N#CCC[CH]Cc1ccccc1 | 3.864 |